# Calculated bond dissociation enthalpies (gas phase, 298.15 K, ±0.5 kcal/mol)

## CS(=O)(=O)CC(=O)N=CF

bond: radicals formed | bond dissociation enthalpy (kcal/mol)
- C-S: C[S](=O)=O + [CH2]C(=O)N=CF | 65.7
- C-S: methyl radical ([CH3]) + O=C(C[S](=O)=O)N=CF | 74.8
- C-N: CS(=O)(=O)C[C]=O + [N]=CF | 87.9
- C-C: [CH2]S(C)(=O)=O + O=[C]N=CF | 88.0
- C-H: CS(=O)(=O)[CH]C(=O)N=CF + hydrogen atom ([H]) | 100.6
- C-H: [CH2]S(=O)(=O)CC(=O)N=CF + hydrogen atom ([H]) | 105.6
- C-H: CS(=O)(=O)CC(=O)N=[C]F + hydrogen atom ([H]) | 107.6
- C-F: [CH]=NC(=O)CS(C)(=O)=O + fluorine atom ([F]) | 121.7

## CS(=O)CC(=O)N=CC(F)(F)F

- C-S: C[S]=O + [CH2]C(=O)N=CC(F)(F)F | 49.0
- C-S: methyl radical ([CH3]) + O=[S]CC(=O)N=CC(F)(F)F | 57.0
- C-C: [CH2]S(C)=O + O=[C]N=CC(F)(F)F | 68.8
- C-N: CS(=O)C[C]=O + [N]=CC(F)(F)F | 79.5
- C-H: CS(=O)[CH]C(=O)N=CC(F)(F)F + hydrogen atom ([H]) | 96.1
- C-C: [CH]=NC(=O)CS(C)=O + F[C](F)F | 96.1
- C-H: [CH2]S(=O)CC(=O)N=CC(F)(F)F + hydrogen atom ([H]) | 102.4
- C-H: CS(=O)CC(=O)N=[C]C(F)(F)F + hydrogen atom ([H]) | 103.9
- C-F: CS(=O)CC(=O)N=C[C](F)F + fluorine atom ([F]) | 114.8

## CSC=NC(=O)CC(F)(F)F

- C-S: methyl radical ([CH3]) + O=C(CC(F)(F)F)N=C[S] | 69.5
- C-C: CSC=N[C]=O + [CH2]C(F)(F)F | 75.4
- C-N: CSC=[N] + O=[C]CC(F)(F)F | 79.5
- C-S: C[S] + [CH]=NC(=O)CC(F)(F)F | 82.0
- C-C: [CH2]C(=O)N=CSC + F[C](F)F | 92.2
- C-H: [CH2]SC=NC(=O)CC(F)(F)F + hydrogen atom ([H]) | 95.9
- C-H: CSC=NC(=O)[CH]C(F)(F)F + hydrogen atom ([H]) | 98.5
- C-H: CS[C]=NC(=O)CC(F)(F)F + hydrogen atom ([H]) | 99.1
- C-F: CSC=NC(=O)C[C](F)F + fluorine atom ([F]) | 126.4

## CSC=NC(C)=O

- C-S: methyl radical ([CH3]) + CC(=O)N=C[S] | 68.7
- C-C: CSC=N[C]=O + methyl radical ([CH3]) | 76.6
- C-N: CSC=[N] + acetyl radical (C[C]=O) | 78.6
- C-S: C[S] + [CH]=NC(C)=O | 80.5
- C-H: [CH2]SC=NC(C)=O + hydrogen atom ([H]) | 95.7
- C-H: [CH2]C(=O)N=CSC + hydrogen atom ([H]) | 96.7
- C-H: CS[C]=NC(C)=O + hydrogen atom ([H]) | 98.1

## CSCC(=O)N=COc1ccccc1

- C-S: C[S] + [CH2]C(=O)N=COc1ccccc1 | 67.8
- C-S: methyl radical ([CH3]) + O=C(C[S])N=COc1ccccc1 | 75.0
- C-O: [CH]=NC(=O)CSC + phenoxy radical ([O]c1ccccc1) | 77.6
- C-C: [CH2]SC + O=[C]N=COc1ccccc1 | 78.9
- C-H: CS[CH]C(=O)N=COc1ccccc1 + hydrogen atom ([H]) | 84.3
- C-N: CSC[C]=O + [N]=COc1ccccc1 | 85.1
- C-O: CSCC(=O)N=C[O] + phenyl radical ([c]1ccccc1) | 91.7
- C-H: [CH2]SCC(=O)N=COc1ccccc1 + hydrogen atom ([H]) | 94.7
- C-H: CSCC(=O)N=[C]Oc1ccccc1 + hydrogen atom ([H]) | 104.2
- C-H: CSCC(=O)N=COc1c[c]ccc1 + hydrogen atom ([H]) | 113.0
- C-H: CSCC(=O)N=COc1cc[c]cc1 + hydrogen atom ([H]) | 113.4
- C-H: CSCC(=O)N=COc1[c]cccc1 + hydrogen atom ([H]) | 114.9

## C[Si](C)(C)C=NC(=O)CC#N

- C-C: C[Si](C)(C)C=N[C]=O + [CH2]C#N | 57.8
- C-N: C[Si](C)(C)C=[N] + N#CC[C]=O | 71.9
- C-H: C[Si](C)(C)[C]=NC(=O)CC#N + hydrogen atom ([H]) | 89.9
- C-Si: methyl radical ([CH3]) + C[Si](C)C=NC(=O)CC#N | 90.2
- C-Si: C[Si](C)C + [CH]=NC(=O)CC#N | 90.2
- C-H: C[Si](C)(C)C=NC(=O)[CH]C#N + hydrogen atom ([H]) | 91.0
- C-H: [CH2][Si](C)(C)C=NC(=O)CC#N + hydrogen atom ([H]) | 101.0
- C-C: [CH2]C(=O)N=C[Si](C)(C)C + [C]#N | 113.4